Reaction enthalpies from bond strengths, calculated (isolated molecules, 298.15 K, bond dissociation enthalpies in kJ/mol, ±2 kJ/mol):

CC(=O)NN1CCN(N)CC1 + Cl → CC(=O)NN1CCN(N)CC1Cl + [H][H]: ΔH 59.3 kJ/mol
  broken: C-H in CC(=O)NN1CCN(N)CC1 398.0, Cl-H in Cl 431.1
  formed: C-Cl in CC(=O)NN1CCN(N)CC1Cl 334.4, H-H in [H][H] 435.4